# Reaction enthalpies from bond strengths, computed (gas phase, 298.15 K, bond dissociation enthalpies in kcal/mol, ±0.6 kcal/mol)

CC(=O)CC(=O)OCc1cccs1 + F (hydrogen fluoride) → CC(=O)CC(=O)F + OCc1cccs1 (2-hydroxymethylthiophene)
Broken: C-O in CC(=O)CC(=O)OCc1cccs1 101.0, F-H in F (hydrogen fluoride) 136.3
Formed: C-F in CC(=O)CC(=O)F 120.3, O-H in OCc1cccs1 (2-hydroxymethylthiophene) 106.4
ΔH = 237.3 - 226.7 = 10.6 kcal/mol

CNS(=O)(=O)c1cccc(C(C)C)c1 + O (water) → CC(C)c1cccc(S(=O)(=O)NCO)c1 + [H][H] (hydrogen)
Broken: C-H in CNS(=O)(=O)c1cccc(C(C)C)c1 95.8, O-H in O (water) 118.6
Formed: C-O in CC(C)c1cccc(S(=O)(=O)NCO)c1 95.2, H-H in [H][H] (hydrogen) 104.1
ΔH = 214.4 - 199.3 = 15.1 kcal/mol